**Isomers, computed (gas phase, 298.15 K)**

**C12H14O (±1 kJ/mol)**

| isomer | ΔH relative to the lowest isomer listed (kJ/mol) |
| --- | --- |
| C=CC/C(C)=C\Oc1ccccc1 | 0.0 |
| C=CC/C(C)=C/Oc1ccccc1 | 0.0 |

**C5H8FNO (±0.8 kJ/mol)**

| isomer | ΔH relative to the lowest isomer listed (kJ/mol) |
| --- | --- |
| CC(=O)N/C=C\CF | 0.0 |
| CC(=O)N/C=C/CF | 1.1 |

**C14H20FNO3S3 (±1.3 kJ/mol)**

| isomer | ΔH relative to the lowest isomer listed (kJ/mol) |
| --- | --- |
| N#C[C@@H]1[C@@H](CC[C@]2(C=O)OCCCS2)CS[C@@H](F)OC[C@H]1S | 8.9 |
| N#C[C@@H]1[C@@H](CC[C@@]2(C=O)OCCCS2)CS[C@H](F)OC[C@H]1S | 16.3 |
| N#C[C@@H]1[C@@H](CC[C@]2(C=O)OCCCS2)CS[C@H](F)OC[C@@H]1S | 0.0 |
| N#C[C@@H]1[C@@H](CC[C@]2(C=O)OCCCS2)CS[C@@H](F)OC[C@@H]1S | 13.3 |

**C17H27BrN2O4 (±1.4 kJ/mol)**

| isomer | ΔH relative to the lowest isomer listed (kJ/mol) |
| --- | --- |
| O=C(NCN[C@@H]1CC[C@@H](Br)C1)[C@@H]1CCCCC[C@]2(C(=O)O)C[C@@]12O | 47.1 |
| O=C(NCN[C@@H]1CC[C@@H](Br)C1)[C@@H]1CCCCC[C@@]2(C(=O)O)C[C@@]12O | 0.0 |
| O=C(NCN[C@@H]1CC[C@@H](Br)C1)[C@@H]1CCCCC[C@@]2(C(=O)O)C[C@]12O | 73.5 |
| O=C(NCN[C@@H]1CC[C@@H](Br)C1)[C@H]1CCCCC[C@@]2(C(=O)O)C[C@@]12O | 34.1 |

**C15H28O2S2 (±1.2 kJ/mol)**

| isomer | ΔH relative to the lowest isomer listed (kJ/mol) |
| --- | --- |
| S[C@@H]1CCOCC[C@@H](COC2CCCCCCC2)S1 | 0.0 |
| S[C@@H]1CCOCC[C@H](COC2CCCCCCC2)S1 | 2.0 |

**C18H23N3 (±1.3 kJ/mol)**

| isomer | ΔH relative to the lowest isomer listed (kJ/mol) |
| --- | --- |
| C(#CN1CCC[C@@H]2CN[C@@H]3CCCN[C@@]231)c1ccccc1 | 25.6 |
| C(#CN1CCC[C@@H]2CN[C@H]3CCCN[C@@]231)c1ccccc1 | 0.0 |
| C(#CN1CCC[C@@H]2CN[C@H]3CCCN[C@]231)c1ccccc1 | 101.9 |
| C(#CN1CCC[C@@H]2CN[C@@H]3CCCN[C@]231)c1ccccc1 | 12.6 |

**C6H5FOS (±1.7 kJ/mol)**

| isomer | ΔH relative to the lowest isomer listed (kJ/mol) |
| --- | --- |
| CC(=O)c1cscc1F | 53.6 |
| CC(=O)c1ccc(F)s1 | 58.2 |
| Oc1cc(S)ccc1F | 29.0 |
| FCC(=S)c1ccco1 | 142.5 |
| O=C(F)Cc1cccs1 | 0.0 |

**C9H15ClN4O3 (±3 kJ/mol)**

| isomer | ΔH relative to the lowest isomer listed (kJ/mol) |
| --- | --- |
| NC(=O)[C@@H](NCOCCl)c1c[nH]c(CCO)n1 | 0.0 |
| C#C[C@@]1(NC)C[C@H]([N+](=O)[O-])[C@]1(NN)OCCCl | 652.8 |